Acidities of COCC(=O)N(C)COC(C)=O (computed, isolated molecules, 298.15 K, ±2 kJ/mol)

ion formed,atom,deprotonation enthalpy (kJ/mol)
[CH2-]C(=O)OCN(C)C(=O)COC,C,1506.9
CO[CH-]C(=O)N(C)COC(C)=O,C,1536.6